Computed bonds broken and formed (isolated molecules, 298.15 K, bond dissociation enthalpies in kcal/mol, from a machine-learned potential, ±0.5 kcal/mol):

CC12CNCCC1C2 + chlorine (ClCl) -> chloromethane (CCl) + ClC12CNCCC1C2; broken C-C in CC12CNCCC1C2 97.8, Cl-Cl in chlorine (ClCl) 57.8; formed C-Cl in chloromethane (CCl) 83.6, C-Cl in ClC12CNCCC1C2 92.1; ΔH 155.6 - 175.7 = -20.1 kcal/mol

Fc1ncon1 + chlorine (ClCl) -> hydrogen chloride (Cl) + Fc1noc(Cl)n1; broken H-C in Fc1ncon1 119.9, Cl-Cl in chlorine (ClCl) 57.8; formed H-Cl in hydrogen chloride (Cl) 103.0, C-Cl in Fc1noc(Cl)n1 99.6; ΔH 177.7 - 202.6 = -24.9 kcal/mol